## Conformers, calculated (gas phase, atoms numbered as in the SMILES, hydrogens last, from a machine-learned potential, ±0.1 kcal/mol)

### CP(C)N1CCCC[C@H]2SCCCCC[C@H]21

conformer	shape	relative energy (kcal/mol)
1	C1-P2-N4-C5 40°	0.00
2	C1-P2-N4-C5 -50°	0.86
3	C1-P2-N4-C5 -150°	1.16
4	C1-P2-N4-C5 -154°	1.97
5	C1-P2-N4-C5 120°	2.17

### CP(C)N1CCCC[C@H]2SCCCCC[C@@H]21

conformer	shape	relative energy (kcal/mol)
1	C1-P2-N4-C5 -62°	0.00
2	C1-P2-N4-C5 114°	0.32
3	C1-P2-N4-C5 51°	0.77
4	C1-P2-N4-C5 38°	1.53
5	C1-P2-N4-C5 129°	3.71

### COC#COCOC(=O)NS(=O)(=O)c1nnsn1

conformer	shape	relative energy (kcal/mol)
1	C4-O5-C6-O7 -66°; O5-C6-O7-C8 -82°; C6-O7-C8-O9 -1°; O7-C8-N10-S11 2°; C8-N10-S11-O12 -174°	0.00
2	C4-O5-C6-O7 -68°; O5-C6-O7-C8 -83°; C6-O7-C8-O9 -3°; O7-C8-N10-S11 -5°; C8-N10-S11-O12 -173°	0.25
3	C4-O5-C6-O7 62°; O5-C6-O7-C8 -110°; C6-O7-C8-O9 -13°; O7-C8-N10-S11 176°; C8-N10-S11-O12 -58°	1.50
4	C4-O5-C6-O7 67°; O5-C6-O7-C8 79°; C6-O7-C8-O9 9°; O7-C8-N10-S11 173°; C8-N10-S11-O12 -167°	2.56

### C[Si](C)(C)[C@]12CCSCN[C@H]1CC[C@@H](/N=C\c1cccnc1)C2

conformer	shape	relative energy (kcal/mol)
1	C1-Si2-C5-C6 159°; C13-C14-N15-C16 -121°; N15-C16-C17-C18 -128°; Si2 on C5 axial; C6 on C5 equatorial; N10 on C11 axial; N15 on C14 equatorial	0.00
2	C1-Si2-C5-C6 163°; C13-C14-N15-C16 -138°; N15-C16-C17-C18 -124°; Si2 on C5 axial; C6 on C5 equatorial; N10 on C11 axial; N15 on C14 equatorial	0.17
3	C1-Si2-C5-C6 -141°; C13-C14-N15-C16 -116°; N15-C16-C17-C18 -130°; Si2 on C5 axial; C6 on C5 equatorial; N10 on C11 axial; N15 on C14 equatorial	0.95
4	C1-Si2-C5-C6 180°; C13-C14-N15-C16 -107°; N15-C16-C17-C18 -139°; hydrogen bond N10-H···N15 2.15 Å	2.09
5	C1-Si2-C5-C6 -23°; C13-C14-N15-C16 -92°; N15-C16-C17-C18 -70°; Si2 on C5 axial; C6 on C5 equatorial; N10 on C11 axial; N15 on C14 equatorial	2.54

### O=C(/C=C(/O)c1ccccc1)CCF

conformer	shape	relative energy (kcal/mol)
1	O1-C2-C3-C4 -4°; C3-C4-O5-H16 -172°; C3-C4-C6-C7 -129°; O1-C2-C12-C13 -1°; C2-C12-C13-F14 179°	0.00
2	O1-C2-C3-C4 154°; C3-C4-O5-H16 -7°; C3-C4-C6-C7 142°; O1-C2-C12-C13 -38°; C2-C12-C13-F14 -71°	0.22
3	O1-C2-C3-C4 9°; C3-C4-O5-H16 -170°; C3-C4-C6-C7 50°; O1-C2-C12-C13 -36°; C2-C12-C13-F14 -69°	0.32
4	O1-C2-C3-C4 1°; C3-C4-O5-H16 -179°; C3-C4-C6-C7 -93°; O1-C2-C12-C13 1°; C2-C12-C13-F14 -179°	0.64
5	O1-C2-C3-C4 -174°; C3-C4-O5-H16 5°; C3-C4-C6-C7 -122°; O1-C2-C12-C13 -16°; C2-C12-C13-F14 -179°	0.77

### O=C(/C=C(\O)c1ccccc1)CCF

conformer	shape	relative energy (kcal/mol)
1	O1-C2-C3-C4 0°; C3-C4-O5-H16 0°; C3-C4-C6-C7 -162°; O1-C2-C12-C13 1°; C2-C12-C13-F14 179°; hydrogen bond O5-H···O1 1.63 Å	0.00
2	O1-C2-C3-C4 0°; C3-C4-O5-H16 0°; C3-C4-C6-C7 174°; O1-C2-C12-C13 -2°; C2-C12-C13-F14 180°; hydrogen bond O5-H···O1 1.63 Å	0.05
3	O1-C2-C3-C4 0°; C3-C4-O5-H16 1°; C3-C4-C6-C7 160°; O1-C2-C12-C13 -59°; C2-C12-C13-F14 -68°; hydrogen bond O5-H···O1 1.61 Å	0.07
4	O1-C2-C3-C4 1°; C3-C4-O5-H16 1°; C3-C4-C6-C7 -18°; O1-C2-C12-C13 -98°; C2-C12-C13-F14 -70°; hydrogen bond O5-H···O1 1.62 Å	0.44